**Enthalpies of isomers, calculated (isolated molecules, 298.15 K)**

C13H13N (±1 kJ/mol):

isomer,ΔH relative to the lowest isomer listed (kJ/mol)
C=CC/C(C)=C\c1ccc(C#N)cc1,0
C=CC/C(C)=C/c1ccc(C#N)cc1,3

C13H24N6O3SSi (±1.4 kJ/mol):

isomer,ΔH relative to the lowest isomer listed (kJ/mol)
CC[Si](C)(C)[C@@]1(NC(=O)c2c[nH]nn2)CSC[C@@H](N)[C@@H](/C=N/O)O1,0
CC[Si](C)(C)[C@@]1(NC(=O)c2c[nH]nn2)CSC[C@H](N)[C@@H](/C=N/O)O1,13
CC[Si](C)(C)[C@@]1(NC(=O)c2c[nH]nn2)CSC[C@@H](N)[C@H](/C=N/O)O1,18
CC[Si](C)(C)[C@@]1(NC(=O)c2c[nH]nn2)CSC[C@@H](N)[C@H](/C=N\O)O1,21

C14H26F2OSSi (±1.2 kJ/mol):

isomer,ΔH relative to the lowest isomer listed (kJ/mol)
C[Si](C)(C)[C@@H]1CSC[C@H]2C[C@](CCO)(C(F)F)[C@@H]2C1,0
C[Si](C)(C)[C@@H]1CSC[C@@H]2C[C@](CCO)(C(F)F)[C@H]2C1,2
C[Si](C)(C)[C@@H]1CSC[C@@H]2C[C@@](CCO)(C(F)F)[C@H]2C1,5
C[Si](C)(C)[C@@H]1CSC[C@H]2C[C@@](CCO)(C(F)F)[C@H]2C1,12

C5H11BO4 (±0.8 kJ/mol):

isomer,ΔH relative to the lowest isomer listed (kJ/mol)
OCC/C=C\OCB(O)O,0
OCC/C=C/OCB(O)O,6

C8H7FN2O3 (±3 kJ/mol):

isomer,ΔH relative to the lowest isomer listed (kJ/mol)
O=C(NCF)c1cccc([N+](=O)[O-])c1,0
O=C(N[C@@H](F)[N+](=O)[O-])c1ccccc1,6
O=C(CF)Nc1cccc([N+](=O)[O-])c1,7
CC(=O)Nc1cccc([N+](=O)[O-])c1F,22
O=N[C@@H](C[N+](=O)[O-])c1ccc(F)cc1,265

C8H12F2O2 (±2 kJ/mol):

isomer,ΔH relative to the lowest isomer listed (kJ/mol)
COC(=O)[C@@H]1CC[C@H](C(F)F)C1,0
C=C(C)C[C@@H](OC(C)=O)C(F)F,50
CC(C)CC(=O)/C=C(\O)C(F)F,51
C=C(C)[C@@H](O)CC(=O)CC(F)F,97
O=C(CC(F)F)[C@@H](O)C1CCC1,121